## Geometry and vibrations (calculated, isolated molecules, Å, at the energy minimum)

### C=C[C@H](N/C=C/C)[C@@H]1CO1, C8H13NO

23
C=C[C@H](N/C=C/C)[C@@H]1CO1
H 0.0428 -0.7294 -0.8547
H -1.9790 3.6501 -0.1509
N -0.6128 -0.3787 1.1260
H 3.0108 1.4902 -0.7608
H -0.5770 1.5684 -0.7982
H 1.8216 0.6762 1.2186
H 1.1049 -2.7780 -1.5268
H 1.9055 0.4828 -1.8458
C 1.5418 0.3464 0.2243
H -3.2382 2.5659 0.4370
C 1.3001 -3.0175 -0.4892
C -2.4308 2.6664 -0.2878
C 0.4377 -0.6738 0.1696
H -1.0854 -1.2215 1.4176
H 2.0573 -3.7677 -0.3049
C -1.4218 1.5723 -0.1229
H 1.5536 -2.0581 1.4690
O 0.1285 -3.1321 0.3296
H -2.8715 2.6531 -1.2855
C 2.1891 0.7951 -0.8485
C -1.5206 0.6446 0.8357
H -2.3639 0.6664 1.5164
C 1.0074 -2.0212 0.5321

Harmonic vibrations (cm^-1): 54, 71, 76, 118, 141, 191, 210, 243, 274, 337, 360, 400, 476, 526, 602, 656, 726, 798, 851, 879, 911, 942, 943, 966, 972, 1022, 1064, 1069, 1106, 1123, 1154, 1162, 1165, 1194, 1236, 1280, 1291, 1309, 1330, 1338, 1360, 1422, 1452, 1458, 1489, 1508, 1520, 1536, 1691, 1728, 2972, 3025, 3083, 3108, 3116, 3136, 3141, 3159, 3163, 3188, 3212, 3237, 3567
Zero-point energy: 5.383 eV
Entropy at 298.15 K (vibrations below 60 cm^-1 counted as 60): 437.9 J/(mol K)
Rotational constants (GHz): 2.107, 0.763, 0.620

### C=C[C@H](N/C=C\C)[C@H]1CO1, C8H13NO

23
C=C[C@H](N/C=C\C)[C@H]1CO1
C 2.6008 1.5005 1.4855
H 1.5633 1.6756 1.7757
H -3.8521 0.7560 -1.6277
C 2.7328 0.3201 0.5727
C -0.9624 -1.1432 0.3778
H -0.5069 -3.0265 -0.4481
H 2.9690 2.4192 1.0243
H -0.3029 -0.9708 -1.6351
C -0.8549 -2.4695 0.4127
H -3.3632 -0.4995 -0.3750
H 1.9630 -0.9594 -0.9058
H 3.1690 1.3465 2.4011
C 1.7918 -0.0878 -0.2864
H -1.1050 -3.0335 1.2996
C -3.0899 0.3637 -0.9676
O -2.3362 1.3602 -0.2657
N 0.5761 0.5486 -0.5382
C -0.5768 -0.3080 -0.8090
H -1.3026 -0.5961 1.2504
H -1.4406 1.1708 -2.1714
H 0.3510 1.2702 0.1328
H 3.6621 -0.2312 0.5838
C -1.6855 0.5940 -1.2865

Harmonic vibrations (cm^-1): 38, 52, 69, 82, 96, 154, 220, 260, 299, 351, 382, 426, 473, 585, 652, 698, 716, 746, 799, 898, 917, 944, 949, 960, 974, 1028, 1031, 1050, 1075, 1104, 1154, 1164, 1176, 1182, 1192, 1274, 1289, 1308, 1324, 1341, 1397, 1432, 1442, 1466, 1484, 1505, 1506, 1534, 1691, 1720, 3023, 3038, 3079, 3111, 3118, 3140, 3145, 3159, 3169, 3195, 3214, 3234, 3553
Zero-point energy: 5.380 eV
Entropy at 298.15 K (vibrations below 60 cm^-1 counted as 60): 444.5 J/(mol K)
Rotational constants (GHz): 2.040, 0.785, 0.652

### C=C[C@H](N/C=C\C)[C@@H]1CO1, C8H13NO

23
C=C[C@H](N/C=C\C)[C@@H]1CO1
C 0.2229 -1.6852 -0.8019
C -1.2695 0.2937 0.9587
H 2.2703 1.5093 0.9542
C 2.8442 0.8208 0.3504
H 0.0868 1.0398 -0.3576
O 2.3685 0.6695 -0.9980
H -3.2376 0.8782 1.2042
C -0.2328 -2.9138 -0.5682
H -1.3606 -0.4803 1.7103
H 2.8573 -1.2702 -0.3089
C 0.7931 -0.7849 0.2606
H -3.2962 2.2237 -0.8612
C -2.3246 2.1452 -0.3764
H -1.5861 1.9667 -1.1596
H 3.9214 0.8627 0.4417
H -0.6458 -3.5244 -1.3577
C -2.3269 1.0538 0.6495
C 2.2187 -0.4224 -0.0861
H 0.1837 -1.2664 -1.8024
H -0.2061 -3.3395 0.4270
N 0.0194 0.4320 0.4468
H 0.8016 -1.3275 1.2106
H -2.1015 3.1190 0.0637

Harmonic vibrations (cm^-1): 39, 60, 72, 80, 92, 132, 224, 263, 315, 335, 387, 452, 473, 585, 658, 682, 713, 747, 811, 894, 916, 942, 948, 959, 980, 1018, 1038, 1049, 1080, 1104, 1154, 1162, 1178, 1186, 1191, 1274, 1292, 1307, 1316, 1328, 1400, 1436, 1441, 1463, 1483, 1503, 1506, 1525, 1690, 1719, 3025, 3037, 3082, 3111, 3124, 3139, 3140, 3151, 3170, 3196, 3226, 3235, 3560
Zero-point energy: 5.381 eV
Entropy at 298.15 K (vibrations below 60 cm^-1 counted as 60): 445.5 J/(mol K)
Rotational constants (GHz): 1.584, 0.929, 0.675

### NC(=O)[C@H]1C[C@H](S(N)(=O)=O)NCN1, C5H12N4O3S

25
NC(=O)[C@H]1C[C@H](S(N)(=O)=O)NCN1
S 1.0837 1.9172 0.8709
C -1.2619 -2.2260 0.5145
H -2.8450 -2.0418 -0.7591
N -1.2593 -0.5129 -1.2701
H 1.7119 1.3091 2.9175
H 0.9542 1.8281 -1.9126
O -0.6764 -2.8646 1.3695
H -1.2353 -0.1357 0.7556
H 1.0526 -0.9116 1.2212
N -2.3904 -2.6467 -0.0994
H 1.1955 -1.5451 -0.4072
H 2.9158 2.1652 2.1065
H -1.3079 1.5136 -0.9093
N 2.1646 1.4949 2.0347
H -0.8377 -1.1526 -1.9379
O -0.2261 1.8905 1.4526
H 2.3365 0.5340 -0.4787
C 1.2553 0.5779 -0.3412
C 0.7393 -0.7545 0.1914
C -0.8274 0.8259 -1.6111
C -0.7780 -0.8533 0.0700
H -2.8183 -3.4991 0.2097
N 0.6356 0.9215 -1.5945
O 1.5750 3.0982 0.2259
H -1.1563 1.0680 -2.6190

Harmonic vibrations (cm^-1): 51, 53, 79, 135, 175, 205, 212, 250, 275, 283, 322, 347, 393, 423, 451, 468, 488, 534, 555, 576, 597, 644, 675, 703, 745, 797, 882, 892, 907, 925, 970, 986, 1072, 1081, 1096, 1106, 1143, 1166, 1170, 1198, 1238, 1281, 1289, 1311, 1336, 1357, 1383, 1391, 1415, 1420, 1479, 1495, 1505, 1524, 1589, 1602, 1764, 3029, 3052, 3065, 3074, 3112, 3129, 3470, 3535, 3540, 3593, 3655, 3739
Zero-point energy: 5.542 eV
Entropy at 298.15 K (vibrations below 60 cm^-1 counted as 60): 468.8 J/(mol K)
Rotational constants (GHz): 1.349, 0.480, 0.408

### NC(=O)[C@H]1C[C@@H](S(N)(=O)=O)NCN1, C5H12N4O3S

25
NC(=O)[C@H]1C[C@@H](S(N)(=O)=O)NCN1
N -1.1075 1.1640 0.4923
N 1.1072 1.3634 -0.3245
H -0.5873 2.2059 -1.2734
C -1.2985 -0.1059 -0.1845
H 1.7448 1.9837 -0.8098
H 2.9615 0.4221 0.5625
H -1.1049 -1.9973 2.2381
N -1.8302 -1.2958 2.2390
C 1.0291 0.0963 -1.0484
H -2.0050 1.6264 0.5814
H -1.7836 -0.0103 -1.1674
H -1.5651 -0.4360 2.6995
C -0.1946 2.0096 -0.2596
H -0.0906 2.9582 0.2623
C 0.0328 -0.8176 -0.3328
O -2.6205 -2.3288 0.1560
C 2.3741 -0.6138 -1.0986
H 4.1193 -0.7313 -0.0604
O -3.5978 -0.1736 0.9532
S -2.4857 -1.0495 0.7680
H 0.7069 0.2235 -2.0895
H -0.0870 -1.7422 -0.8934
O 2.6015 -1.4704 -1.9297
H 0.4308 -1.0443 0.6582
N 3.2503 -0.2363 -0.1384

Harmonic vibrations (cm^-1): 51, 60, 90, 122, 149, 200, 232, 270, 296, 306, 331, 345, 392, 408, 455, 468, 521, 530, 555, 562, 608, 644, 665, 763, 800, 839, 842, 896, 920, 960, 972, 1015, 1088, 1092, 1105, 1110, 1124, 1181, 1186, 1207, 1215, 1260, 1297, 1327, 1345, 1359, 1364, 1396, 1418, 1429, 1480, 1487, 1494, 1528, 1595, 1601, 1774, 2895, 2970, 2996, 3055, 3105, 3134, 3512, 3518, 3533, 3588, 3652, 3734
Zero-point energy: 5.543 eV
Entropy at 298.15 K (vibrations below 60 cm^-1 counted as 60): 467.8 J/(mol K)
Rotational constants (GHz): 1.342, 0.425, 0.370

### Cc1ccsc1N(C)C(=O)[C@H]1[C@H](C)C[C@](F)(C(N)=O)CC[C@H]1F, C16H22F2N2O2S

45
Cc1ccsc1N(C)C(=O)[C@H]1[C@H](C)C[C@](F)(C(N)=O)CC[C@H]1F
C -1.0733 -1.2388 0.5130
H -1.8372 2.0197 2.4983
H 1.1771 -0.3120 -2.0887
H 0.3221 2.2507 -2.1763
H -1.5283 0.6859 -1.0995
C -0.3416 0.8800 1.5534
C -1.1255 3.1685 0.8526
N -0.5086 -2.4446 0.8426
H 1.9578 -3.0114 -1.9141
C 1.4395 -3.6308 -1.1815
H -1.5041 -3.7147 2.1945
H -0.5608 6.1182 -2.1839
F -2.0235 2.9955 -1.3254
N -0.9206 5.2269 -1.8977
H 3.9418 -2.8376 2.7598
C 0.1272 2.0466 -1.1207
H -0.9567 -4.4758 0.6888
C 3.0943 -2.8680 2.0961
H -0.3152 -1.2573 -2.0632
C -0.4447 0.6298 -0.9994
C -0.2019 4.4965 -1.0211
C 1.7662 -3.1976 0.2127
H -2.3554 1.3668 0.9521
H 0.3712 -3.5532 -1.3725
H -1.9323 3.8900 0.9927
O -2.2764 -1.1183 0.3560
H -1.8008 4.8938 -2.2400
H 1.0838 2.1540 -0.6059
C -1.5194 1.8325 1.4726
C 3.0554 -3.3186 0.8089
H 0.5747 1.4486 1.7261
H -2.3579 -3.3712 0.6771
H 3.9138 -3.7231 0.2934
C -0.8078 3.1480 -0.6322
H 0.8945 -0.3776 0.3494
H -0.1928 0.1638 -3.0984
H -0.2461 3.5674 1.3608
H 1.7458 -4.6634 -1.3463
F -0.4978 0.0700 2.6858
S 1.5760 -2.2826 2.6193
C 0.8652 -2.6366 1.0801
C -0.1437 -0.0432 0.3456
C -1.3886 -3.5748 1.1192
C 0.0876 -0.2465 -2.1289
O 0.8669 4.8444 -0.5553

Harmonic vibrations (cm^-1): 29, 31, 44, 49, 55, 62, 69, 88, 115, 123, 130, 159, 161, 176, 181, 214, 224, 249, 256, 269, 289, 308, 325, 335, 353, 373, 388, 395, 416, 420, 450, 456, 481, 504, 521, 550, 558, 575, 616, 633, 651, 687, 728, 736, 746, 773, 805, 837, 853, 861, 899, 907, 918, 929, 948, 986, 999, 1018, 1026, 1044, 1049, 1060, 1074, 1085, 1100, 1104, 1107, 1123, 1140, 1156, 1170, 1195, 1207, 1218, 1259, 1265, 1297, 1305, 1321, 1338, 1343, 1358, 1369, 1389, 1398, 1405, 1406, 1414, 1420, 1426, 1428, 1431, 1453, 1477, 1480, 1488, 1493, 1497, 1502, 1505, 1506, 1510, 1522, 1613, 1614, 1724, 1765, 3025, 3038, 3039, 3042, 3047, 3048, 3066, 3071, 3084, 3092, 3098, 3103, 3106, 3114, 3116, 3121, 3130, 3171, 3208, 3249, 3613, 3756
Zero-point energy: 10.032 eV
Entropy at 298.15 K (vibrations below 60 cm^-1 counted as 60): 681.8 J/(mol K)
Rotational constants (GHz): 0.464, 0.136, 0.136